Bonds broken and formed (computed, gas phase, 298.15 K, bond dissociation enthalpies in kJ/mol, from a machine-learned potential, ±2 kJ/mol)

C=C(C)P(C)C + N (ammonia) -> CN (methylamine) + C=C(C)PC; broken C-P in C=C(C)P(C)C 293.4, N-H in N (ammonia) 448.6; formed C-N in CN (methylamine) 352.4, P-H in C=C(C)PC 319.8; ΔH 742.0 - 672.2 = 69.8 kJ/mol

NC(=O)c1cncc(C(F)(F)F)c1 + O (water) -> Oc1cncc(C(F)(F)F)c1 + NC=O (formamide); broken C-C in NC(=O)c1cncc(C(F)(F)F)c1 420.4, O-H in O (water) 496.4; formed C-O in Oc1cncc(C(F)(F)F)c1 467.3, C-H in NC=O (formamide) 392.6; ΔH 916.8 - 859.9 = 56.9 kJ/mol